## Calculated enthalpies of isomers (isolated molecules, 298.15 K, machine-learned potential, ±0.009 eV)

### C14H26N6O

isomer: enthalpy above the lowest of these (eV)
CN(c1nn[nH]n1)[C@@H]1[C@@H](CCO)CNC[C@@H]2CCCC[C@H]21: 0.000
CN(c1nn[nH]n1)[C@@H]1[C@@H](CCO)CNC[C@H]2CCCC[C@@H]21: 0.074
CN(c1nn[nH]n1)[C@@H]1[C@@H](CCO)CNC[C@H]2CCCC[C@H]21: 0.078
CN(c1nn[nH]n1)[C@@H]1[C@@H](CCO)CNC[C@@H]2CCCC[C@@H]21: 0.156

### C7H13NO

CC(=O)C[C@@H]1C[C@H]1CN: 0.000
CC(=O)C[C@@H]1C[C@@H]1CN: 0.060

### C8H11NO2

N#C[C@@H]1CCC[C@@H](C(=O)O)C1: 0.000
N#C[C@@H]1CCC[C@H](C(=O)O)C1: 0.025